Calculated tautomers (isolated molecules, 298.15 K, machine-learned potential, ±2 kJ/mol):

tautomer A	tautomer B	ΔH (A to B) (kJ/mol)	ΔG (A to B) (kJ/mol)
C#Cc1cccc(NC(O)=CN(C)C)c1	C#Cc1cccc(NC(=O)CN(C)C)c1	-108	-106
C#Cc1cccc(N=C(O)CN(C)C)c1	C#Cc1cccc(NC(=O)CN(C)C)c1	-54	-54
C#Cc1cccc(NC(O)=CN)c1	C#Cc1cccc(NC(=O)CN)c1	-99	-98
C#Cc1cccc(NC(O)C=N)c1	C#Cc1cccc(NC(=O)CN)c1	-92	-92
C#Cc1cccc(N=C(O)CN)c1	C#Cc1cccc(NC(=O)CN)c1	-56	-56
C#Cc1cccc(N=C(O)CO)c1	C#Cc1cccc(NC(=O)CO)c1	-46	-49
C#Cc1cccc(NC(O)C=O)c1	C#Cc1cccc(NC(=O)CO)c1	-69	-72
C#Cc1cccc(NC(O)=CO)c1	C#Cc1cccc(NC(=O)CO)c1	-97	-99
C#Cc1cccc(N=C(O)COC)c1	C#Cc1cccc(NC(=O)COC)c1	-61	-63
C#Cc1cccc(NC(O)=COC)c1	C#Cc1cccc(NC(=O)COC)c1	-107	-108